**Reaction enthalpies from bond strengths (calculated, gas phase, 298.15 K, bond dissociation enthalpies in kJ/mol, from a machine-learned potential, ±2 kJ/mol)**

CNc1cnnn1C#N + F → CNF + N#Cn1ccnn1
Broken: N-C in CNc1cnnn1C#N 470.6, F-H in F 570.3
Formed: N-F in CNF 295.8, C-H in N#Cn1ccnn1 515.6
ΔH = 1040.9 - 811.4 = 229.5 kJ/mol

CNc1cnoc1 + O → CNO + c1cnoc1
Broken: N-C in CNc1cnoc1 438.4, O-H in O 496.4
Formed: N-O in CNO 263.8, C-H in c1cnoc1 508.8
ΔH = 934.8 - 772.6 = 162.2 kJ/mol

CNc1cnsc1C + ClCl → CCl + CNc1cnsc1Cl
Broken: C-C in CNc1cnsc1C 449.7, Cl-Cl in ClCl 242.0
Formed: C-Cl in CCl 349.7, C-Cl in CNc1cnsc1Cl 409.0
ΔH = 691.7 - 758.7 = -67.0 kJ/mol